Computed positions (Å), a relaxed molecule. Atoms in the order of the SMILES, hydrogens last

atom x y z
C1 2.760 0.882 -0.595
S2 1.892 0.865 -2.125
O3 1.814 -0.499 -2.552
O4 2.436 1.880 -2.966
N5 0.384 1.372 -1.706
C6 -0.650 0.370 -1.504
C7 -1.984 1.038 -1.779
O8 -2.114 2.170 -2.158
O9 -3.001 0.195 -1.567
C10 -0.591 -0.214 -0.110
C11 -0.396 -1.579 0.067
C12 -0.315 -2.117 1.347
C13 -0.436 -1.262 2.428
N14 -0.351 -1.822 3.785
O15 -0.170 -3.025 3.890
O16 -0.467 -1.046 4.722
C17 -0.629 0.104 2.282
C18 -0.701 0.625 1.000
H19 2.784 1.901 -0.220
H20 2.255 0.217 0.101
H21 3.764 0.523 -0.805
H22 0.084 2.169 -2.257
H23 -0.554 -0.445 -2.225
H24 -3.813 0.672 -1.781
H25 -0.292 -2.222 -0.796
H26 -0.159 -3.172 1.512
H27 -0.718 0.729 3.156
H28 -0.833 1.689 0.856

Bonds of each atom but hydrogen, with their lengths:
C1: S2 1.759, H19 1.086, H20 1.087, H21 1.087
S2: C1 1.759, O3 1.431, O4 1.426, N5 1.645
O3: S2 1.431
O4: S2 1.426
N5: S2 1.645, C6 1.454, H22 1.014
C6: N5 1.454, C7 1.517, C10 1.513, H23 1.092
C7: C6 1.517, O8 1.201, O9 1.338
O8: C7 1.201
O9: C7 1.338, H24 0.966
C10: C6 1.513, C11 1.390, C18 1.396
C11: C10 1.390, C12 1.391, H25 1.081
C12: C11 1.391, C13 1.384, H26 1.079
C13: C12 1.384, N14 1.470, C17 1.387
N14: C13 1.470, O15 1.221, O16 1.222
O15: N14 1.221
O16: N14 1.222
C17: C13 1.387, C18 1.386, H27 1.078
C18: C10 1.396, C17 1.386, H28 1.082

Double bonds: S2=O3, S2=O4, C7=O8, N14=O15
Aromatic bonds: C10:C11, C10:C18, C11:C12, C12:C13, C13:C17, C17:C18

SMILES: CS(=O)(=O)N[C@H](C(=O)O)c1ccc([N+](=O)[O-])cc1